## Bonds broken and formed, computed (gas phase, 298.15 K, bond dissociation enthalpies in kJ/mol, machine-learned potential, ±2 kJ/mol)

COc1cc(C2CC2)no1 + chloromethane (CCl) → methane (C) + COc1cc(C2(Cl)CC2)no1; broken H-C in COc1cc(C2CC2)no1 426.7, C-Cl in chloromethane (CCl) 349.7; formed H-C in methane (C) 438.0, C-Cl in COc1cc(C2(Cl)CC2)no1 354.4; ΔH 776.4 - 792.4 = -16.0 kJ/mol

CN(C)c1ccnc(C#N)c1 + chlorine (ClCl) → CN(C)c1cc(Cl)nc(C#N)c1 + hydrogen chloride (Cl); broken C-H in CN(C)c1ccnc(C#N)c1 452.1, Cl-Cl in chlorine (ClCl) 242.0; formed C-Cl in CN(C)c1cc(Cl)nc(C#N)c1 389.8, H-Cl in hydrogen chloride (Cl) 431.1; ΔH 694.1 - 820.9 = -126.8 kJ/mol

CC#CC(O)S + ammonia (N) → NS + CC#CCO; broken S-C in CC#CC(O)S 249.1, N-H in ammonia (N) 448.6; formed S-N in NS 278.6, C-H in CC#CCO 350.2; ΔH 697.7 - 628.8 = 68.9 kJ/mol

CC(C)(C)c1csc([N+](=O)[O-])n1 + chloromethane (CCl) → methane (C) + CC(C)(C)c1nc([N+](=O)[O-])sc1Cl; broken H-C in CC(C)(C)c1csc([N+](=O)[O-])n1 492.9, C-Cl in chloromethane (CCl) 349.7; formed H-C in methane (C) 438.0, C-Cl in CC(C)(C)c1nc([N+](=O)[O-])sc1Cl 395.2; ΔH 842.6 - 833.2 = 9.4 kJ/mol